Vibrations (calculated, isolated molecules, harmonic)

**NC(=O)CNC(=O)c1cccc(C=O)c1, C10H10N2O3**

Vibrational wavenumbers, cm⁻¹: 27, 37, 52, 96, 114, 144, 156, 219, 240, 262, 305, 346, 403, 412, 433, 444, 458, 489, 526, 546, 657, 658, 682, 693, 747, 764, 811, 830, 896, 927, 935, 957, 1013, 1014, 1017, 1022, 1056, 1109, 1147, 1151, 1182, 1228, 1270, 1309, 1333, 1350, 1360, 1408, 1416, 1470, 1473, 1513, 1569, 1628, 1636, 1650, 1713, 1757, 1771, 2941, 3082, 3160, 3177, 3189, 3203, 3217, 3536, 3658, 3708
Zero-point energy: 121.1 kcal/mol
Entropy at 298.15 K (vibrations below 60 cm^-1 counted as 60): 492.6 J/(mol K)
Rotational constants (GHz): 1.149, 0.297, 0.250

**C=C[C@H](C#CC)S/C=C\Cl, C8H9ClS**

Vibrational wavenumbers, cm⁻¹: 12, 21, 55, 77, 90, 125, 132, 192, 255, 282, 341, 396, 424, 462, 563, 579, 597, 660, 720, 783, 811, 860, 886, 948, 957, 1016, 1056, 1058, 1077, 1184, 1186, 1216, 1315, 1323, 1340, 1420, 1443, 1491, 1492, 1623, 1684, 2316, 3050, 3052, 3125, 3127, 3152, 3176, 3184, 3237, 3248
Zero-point energy: 89.8 kcal/mol
Entropy at 298.15 K (vibrations below 60 cm^-1 counted as 60): 470.9 J/(mol K)
Rotational constants (GHz): 1.415, 0.496, 0.428

**c1cnc2c(COc3ccc4c(c3)SCOC4)nccc2c1, C17H14N2O2S**

Vibrational wavenumbers, cm⁻¹: 20, 21, 38, 68, 91, 110, 137, 171, 187, 219, 260, 286, 310, 353, 357, 390, 420, 422, 439, 449, 461, 472, 514, 519, 538, 562, 585, 597, 636, 681, 696, 712, 734, 757, 788, 793, 824, 826, 834, 860, 889, 896, 908, 957, 968, 969, 976, 985, 998, 1005, 1043, 1043, 1061, 1079, 1095, 1109, 1132, 1148, 1162, 1209, 1231, 1254, 1257, 1262, 1281, 1296, 1302, 1325, 1336, 1340, 1349, 1377, 1393, 1399, 1429, 1442, 1456, 1483, 1484, 1503, 1516, 1528, 1540, 1603, 1618, 1635, 1653, 1658, 2979, 3019, 3082, 3104, 3134, 3136, 3163, 3169, 3182, 3186, 3199, 3200, 3211, 3212
Zero-point energy: 175.4 kcal/mol
Entropy at 298.15 K (vibrations below 60 cm^-1 counted as 60): 555.7 J/(mol K)
Rotational constants (GHz): 0.419, 0.193, 0.154

**C#C[C@H](NC)C(=O)N[C@H]1CS[C@H](NN)c2nnc(C)nc21, C12H17N7OS**

Vibrational wavenumbers, cm⁻¹: 20, 32, 43, 55, 68, 78, 92, 106, 124, 133, 139, 148, 173, 181, 205, 214, 230, 255, 316, 336, 338, 342, 358, 394, 413, 422, 469, 485, 490, 531, 548, 589, 620, 632, 651, 660, 674, 685, 728, 736, 776, 788, 817, 828, 853, 858, 915, 950, 967, 996, 1016, 1023, 1027, 1067, 1069, 1085, 1095, 1140, 1153, 1162, 1168, 1174, 1190, 1198, 1240, 1251, 1263, 1282, 1311, 1324, 1336, 1342, 1356, 1368, 1393, 1427, 1454, 1461, 1479, 1486, 1490, 1492, 1498, 1504, 1524, 1541, 1585, 1601, 1689, 1751, 2181, 2994, 2997, 3009, 3057, 3058, 3070, 3085, 3126, 3135, 3136, 3171, 3419, 3463, 3501, 3551, 3558, 3563
Zero-point energy: 189.5 kcal/mol
Entropy at 298.15 K (vibrations below 60 cm^-1 counted as 60): 638.8 J/(mol K)
Rotational constants (GHz): 0.377, 0.204, 0.156

**C#C[C@H](NC)C(=O)N[C@@H]1CS[C@H](NN)c2nnc(C)nc21, C12H17N7OS**

Vibrational wavenumbers, cm⁻¹: 20, 25, 46, 56, 64, 72, 83, 109, 127, 136, 160, 165, 178, 191, 214, 230, 240, 264, 315, 333, 336, 338, 369, 382, 406, 430, 476, 487, 503, 531, 545, 561, 594, 620, 649, 666, 673, 679, 737, 755, 765, 790, 807, 832, 840, 860, 916, 953, 971, 992, 1013, 1022, 1026, 1068, 1082, 1092, 1096, 1141, 1152, 1164, 1178, 1179, 1194, 1203, 1238, 1258, 1263, 1278, 1312, 1314, 1334, 1338, 1350, 1362, 1395, 1412, 1453, 1460, 1472, 1479, 1486, 1489, 1504, 1505, 1524, 1537, 1570, 1583, 1689, 1752, 2180, 2993, 2994, 2997, 3014, 3058, 3068, 3088, 3128, 3135, 3148, 3171, 3415, 3463, 3511, 3551, 3560, 3570
Zero-point energy: 189.4 kcal/mol
Entropy at 298.15 K (vibrations below 60 cm^-1 counted as 60): 636.8 J/(mol K)
Rotational constants (GHz): 0.396, 0.192, 0.152